## Computed enthalpies of isomers (isolated molecules, 298.15 K)

### C8H13NS (±0.5 kcal/mol)

isomer	enthalpy above the lowest of these (kcal/mol)
CS[C@H]1CCCC[C@@H]1C#N	0.0
CCC[C@H](N)c1cccs1	3.5
C1C[C@]23SCC[C@H]2C[C@@H]3N1	15.6
C1N[C@H]2[C@H]3CC[C@H]3[C@H]2CS1	45.4

### C13H22OS (±0.7 kcal/mol)

isomer	enthalpy above the lowest of these (kcal/mol)
C1CC[C@H]2CC[C@H]3CSCO[C@H]3[C@@H]2CC1	0.0
CS[C@H]1CCC[C@H](C(C)=O)C[C@H]2CC[C@@H]21	14.4

### C15H20ClN (±0.3 kcal/mol)

isomer	enthalpy above the lowest of these (kcal/mol)
C=C[C@H](N/C=C/C(C)(C)C)c1ccc(Cl)cc1	0.0
C=C[C@H](N/C=C\C(C)(C)C)c1ccc(Cl)cc1	3.2

### C3H6S2 (±0.2 kcal/mol)

isomer	enthalpy above the lowest of these (kcal/mol)
C1CSCS1	0.0
CC(=S)CS	8.8
CS[C@H]1CS1	14.1
CSCC=S	14.6
S[C@H]1C[C@@H]1S	20.0

### C11H20OSi (±0.2 kcal/mol)

isomer	enthalpy above the lowest of these (kcal/mol)
C=C[C@H](O/C=C\[Si](C)(C)C)C1CC1	0.0
C=C[C@H](O/C=C/[Si](C)(C)C)C1CC1	0.6

### C10H12O2S2 (±0.2 kcal/mol)

isomer	enthalpy above the lowest of these (kcal/mol)
CS(=O)(=O)C/C=C/c1cccc(S)c1	0.0
CS(=O)(=O)C/C=C\c1cccc(S)c1	1.1

### C14H15N3O5S (±1 kcal/mol)

isomer	enthalpy above the lowest of these (kcal/mol)
CC(=O)Nc1c(C(=O)O[C@H]2CS[C@H]3C[C@H]3[C@@H]2O)cnnc1C=O	0.0
O=C(OC1CC1)c1cc(C(=O)O[C@H]2N[C@@H]3CS[C@@H]3CO2)ncn1	7.7
CO[C@H]1COS[C@@H]1Cc1cc(Cc2ncno2)c(C(=O)O)cn1	9.5
CNc1noc(COc2cc(/C=N/O)ccc2SC)c1C(=O)O	31.1

### C12H14N2O3S (±0.3 kcal/mol)

isomer	enthalpy above the lowest of these (kcal/mol)
O=C(c1cccnc1)N(O)[C@]12CCCS[C@H]1OC2	0.0
O=C(c1cccnc1)N(O)[C@]12CCCS[C@@H]1OC2	14.3